## Calculated geometry (gas phase, Å, at the energy minimum)

24
C8H10N2O3S
S -1.69 -1.76 0.23
C 0.63 1.95 0.91
C -0.37 0.80 0.88
N 1.86 0.01 1.03
O -1.07 -0.46 -2.87
H 0.52 -2.56 0.61
C 1.90 1.32 0.38
H 0.31 -0.78 2.23
O -3.26 -0.78 -2.47
H 0.48 -1.43 -0.75
H 1.87 1.23 -0.71
C 0.11 -1.61 0.26
H -3.23 -1.05 -3.40
C -2.00 -0.46 -2.12
H -2.88 0.24 -0.28
O -0.87 0.73 -0.45
C 2.82 -0.89 0.80
C -1.93 -0.16 -0.64
H -1.19 0.92 1.59
N 3.66 -1.67 0.64
H 0.27 2.78 0.32
C 0.47 -0.46 1.19
H 2.81 1.85 0.67
H 0.78 2.27 1.94
SMILES: N#CN1CC[C@H]2O[C@@H](C(=O)O)SC[C@H]21

24
C8H10N2O3S
N 4.10 1.35 -0.59
H 1.75 2.35 1.67
C -0.21 -0.04 0.66
H -1.36 -2.18 -0.21
H 1.77 -0.63 -2.13
H 0.49 1.17 -0.96
H -0.45 0.85 2.64
O -1.50 -0.15 0.12
O -3.41 -2.26 -1.95
C 0.83 0.29 -0.40
O -3.85 -0.38 -0.84
H 1.36 -1.76 -0.83
H 1.94 0.83 2.56
H 0.07 -1.00 1.12
C -3.04 -1.36 -1.25
H -0.55 1.97 1.28
C 1.03 -0.86 -1.36
H -3.34 0.22 -0.29
S -0.54 -1.14 -2.22
N 1.97 0.60 0.47
C 3.10 1.02 -0.10
C -0.04 1.08 1.66
C 1.48 1.29 1.69
C -1.60 -1.26 -0.75
SMILES: N#CN1CC[C@H]2O[C@@H](C(=O)O)SC[C@@H]21

42
C15H24N2O
C -1.23 0.67 0.91
H 0.50 2.66 -2.71
H 0.70 -3.76 -1.10
C 2.00 -0.80 1.84
H -0.85 -3.57 1.46
H 2.52 0.07 1.44
C -0.53 3.01 -2.65
C 2.24 -2.02 0.96
H -0.74 3.63 -3.53
N -1.39 1.82 -2.73
H 0.45 0.28 2.85
C -1.45 1.62 -0.25
H -1.96 -0.15 0.86
C -0.57 2.86 -0.15
H -0.17 0.56 -1.63
H 1.47 -4.00 1.73
H -0.58 -2.24 0.34
C 2.03 -1.99 -0.57
O 0.09 0.17 0.84
C -2.67 2.07 -3.04
H -1.31 -1.43 2.60
H -1.78 4.18 -1.36
H -1.86 0.06 -1.71
C 1.23 -3.20 1.02
H 0.14 -2.13 3.31
H -2.50 1.93 -0.23
H -1.38 1.20 1.86
H 0.48 2.55 -0.09
N -3.78 2.26 -3.34
H 2.42 -1.00 2.83
C 1.53 -3.46 -0.47
C -1.20 0.91 -1.58
H 2.35 -4.16 -0.60
H 1.23 -1.31 -0.85
H 2.90 -1.79 -1.19
C -0.76 3.78 -1.36
C -0.28 -1.70 2.39
C -0.20 -2.72 1.25
C 0.54 -0.45 2.04
H -0.79 3.40 0.77
H 3.24 -2.41 1.16
H -0.08 4.63 -1.31
SMILES: N#CN1CCC[C@H](CO[C@H]2CC[C@H]3CC[C@H]3C2)C1

42
C15H24N2O
C -1.21 -2.60 -4.39
C 0.54 0.80 3.83
H 1.71 -0.73 -2.66
H 1.00 1.62 -2.37
H -1.87 0.81 4.71
H -1.73 -0.45 1.50
H -1.62 -0.45 -0.72
H 0.38 -0.57 -5.40
H 2.59 1.44 3.38
H -1.85 0.09 -4.33
N -0.62 -1.55 -3.82
C -1.22 -0.06 4.66
C -0.51 -0.16 3.29
C -0.83 0.49 -2.47
C -1.53 -0.46 -3.44
H 0.24 1.61 -3.96
C 0.62 -1.09 -4.47
O 0.03 0.73 -0.27
H -1.74 -0.94 5.03
N -1.71 -3.54 -4.86
H -1.49 1.35 -2.32
H 0.24 0.97 6.08
C 0.19 0.28 5.24
C 1.43 1.07 1.59
H 2.28 0.96 0.92
H -2.41 -0.90 -2.99
H 1.21 -1.98 -4.71
H 2.25 -0.27 3.10
C 0.48 0.99 -3.09
H 0.73 -0.63 5.48
H 1.12 2.11 1.54
H 0.13 1.81 3.75
C -0.98 0.23 1.91
H -0.05 -1.10 -1.22
H -0.06 -1.15 3.24
H 2.25 0.21 -4.04
C -0.64 -0.17 -1.12
C 0.28 0.22 1.03
H -1.41 1.24 1.91
C 1.82 0.73 3.04
C 1.37 -0.17 -3.53
H 0.62 -0.82 0.94
SMILES: N#CN1CCC[C@H](CO[C@H]2CC[C@@H]3CC[C@H]3C2)C1

48
C19H26N2S
C 3.35 -3.63 1.86
H -0.60 1.21 0.68
N -2.76 0.77 -1.21
C -3.37 1.59 -2.06
H 3.56 -5.45 0.71
H -2.35 0.94 1.71
H 2.82 -4.36 -1.46
N -3.91 2.29 -2.83
C -2.00 3.42 0.82
C -1.09 3.03 -0.35
C 0.94 1.58 -0.73
C 2.61 -2.41 -0.63
H -4.55 0.33 -0.30
C -3.49 0.33 -0.03
H 1.76 0.04 -2.84
C 2.27 -1.75 0.56
H 2.76 -1.69 2.64
C -3.29 1.19 1.22
H 1.92 -4.81 0.77
H 2.69 -2.24 -2.76
H 1.04 2.02 -1.73
H -1.05 -0.38 -1.06
H 1.48 0.04 1.43
H -3.87 3.18 1.78
H 4.30 -3.70 -0.78
C 1.55 0.21 -0.71
H 4.38 -3.30 1.75
C 3.22 -3.79 -0.62
H -1.02 0.87 -2.30
H 3.29 -4.18 2.81
H -2.94 5.25 -0.35
C 1.74 -0.46 0.50
S -2.27 5.22 0.81
H -1.44 3.26 1.75
C -0.54 1.60 -0.33
H -1.62 3.23 -1.29
C 2.98 -4.53 0.69
C 2.42 -2.43 1.91
H -4.08 0.92 1.92
H -3.21 -0.70 0.17
H 1.43 -2.75 2.24
H -3.95 2.91 0.06
C -1.31 0.66 -1.27
C 2.42 -1.74 -1.84
H -0.25 3.73 -0.33
C -3.35 2.71 0.95
C 1.90 -0.46 -1.88
H 1.48 2.23 -0.04
SMILES: N#CN1CCC[C@H](S)C[C@H](Cc2ccc3c(c2)CCCC3)C1

48
C19H26N2S
C 3.30 0.36 2.11
C 3.62 -0.05 -0.38
H -5.87 -0.35 0.14
C -1.38 0.15 -1.27
H 1.01 -0.92 1.59
H -2.88 0.55 1.87
C 5.18 1.47 0.90
H 4.56 2.37 0.84
H -0.35 0.46 -1.45
C 1.89 -1.18 -1.65
H 5.10 1.22 -1.25
C -2.71 -1.75 -0.17
H 6.22 1.80 0.96
N -2.14 1.35 -0.89
H -4.56 -2.02 0.76
C -3.48 1.62 -1.40
H -2.49 -2.67 0.37
H -4.97 -0.71 -1.31
C -3.95 -1.15 0.52
H 5.03 1.23 3.05
C -0.26 -1.95 -0.56
C 1.60 -0.82 0.69
H 5.75 -0.16 -0.38
H -0.31 -2.78 0.15
C -1.74 2.00 0.19
H -0.42 -2.39 -1.55
H -1.19 -0.54 0.73
C -4.89 -0.26 -0.32
H 5.36 -0.26 2.16
H -4.43 1.68 0.52
S -3.63 -0.51 2.19
C 1.11 -1.32 -0.51
C 3.13 -0.56 -1.58
N -1.39 2.57 1.14
H 3.04 -0.35 2.90
H -5.52 1.70 -0.85
C -1.40 -0.97 -0.25
H 3.73 -0.45 -2.48
H -3.57 1.10 -2.35
H -3.01 -2.05 -1.18
C -4.61 1.23 -0.46
H -1.79 -0.19 -2.22
C 4.97 0.62 -0.34
H 1.53 -1.56 -2.60
H -3.54 2.69 -1.61
H 2.74 1.27 2.32
C 4.79 0.67 2.14
C 2.84 -0.19 0.78
SMILES: N#CN1CCC[C@H](S)C[C@@H](Cc2ccc3c(c2)CCCC3)C1